**Conformers (computed, isolated molecules, atoms numbered as in the SMILES, hydrogens last, from a machine-learned potential, ±0.4 kJ/mol)**

**CN[C@@H]1CC[C@](NC(=O)[C@H]2CCO2)(NS(=O)(=O)C2CCCCC2)C1**

conformer: shape, ΔE (kJ/mol)
1: C1-N2-C3-C4 -70°; C5-C6-N7-C8 -177°; C6-N7-C8-O9 -13°; N7-C8-C10-C11 -106°; C5-C6-N14-S15 65°; S15 on C18 axial; hydrogen bond N7-H···O13 2.10 Å; hydrogen bond N14-H···O9 2.26 Å, 0.0
2: C1-N2-C3-C4 -66°; C5-C6-N7-C8 153°; C6-N7-C8-O9 -11°; N7-C8-C10-C11 -113°; C5-C6-N14-S15 162°; S15 on C18 axial; hydrogen bond N7-H···O13 2.05 Å, 9.9
3: C1-N2-C3-C4 -170°; C5-C6-N7-C8 -71°; C6-N7-C8-O9 1°; N7-C8-C10-C11 -104°; C5-C6-N14-S15 -67°; S15 on C18 axial; hydrogen bond N7-H···O13 2.13 Å; hydrogen bond N14-H···O9 2.12 Å, 13.5
4: C1-N2-C3-C4 -67°; C5-C6-N7-C8 -179°; C6-N7-C8-O9 -14°; N7-C8-C10-C11 -106°; C5-C6-N14-S15 68°; hydrogen bond N7-H···O13 2.10 Å, 13.7
5: C1-N2-C3-C4 -67°; C5-C6-N7-C8 166°; C6-N7-C8-O9 -6°; N7-C8-C10-C11 -111°; C5-C6-N14-S15 53°; hydrogen bond N7-H···O13 2.07 Å, 28.4

**C=C[C@@H](CCc1ccccc1)CCC1CC1**

1: C1-C2-C3-C4 121°; C2-C3-C4-C5 -65°; C3-C4-C5-C6 -63°; C4-C5-C6-C7 111°; C2-C3-C12-C13 62°, 0.0
2: C1-C2-C3-C4 119°; C2-C3-C4-C5 -64°; C3-C4-C5-C6 -179°; C4-C5-C6-C7 93°; C2-C3-C12-C13 61°, 3.1
3: C1-C2-C3-C4 114°; C2-C3-C4-C5 -176°; C3-C4-C5-C6 54°; C4-C5-C6-C7 66°; C2-C3-C12-C13 63°, 3.1
4: C1-C2-C3-C4 114°; C2-C3-C4-C5 -174°; C3-C4-C5-C6 174°; C4-C5-C6-C7 85°; C2-C3-C12-C13 59°, 6.5
5: C1-C2-C3-C4 113°; C2-C3-C4-C5 67°; C3-C4-C5-C6 -179°; C4-C5-C6-C7 -91°; C2-C3-C12-C13 179°, 8.0

**COC(=O)c1cccc2cc(O)[nH]c12**

1: C1-O2-C3-O4 0°; O2-C3-C5-C6 0°; C10-C11-O12-H22 0°; hydrogen bond N13-H···O4 2.17 Å, 0.0
2: C1-O2-C3-O4 0°; O2-C3-C5-C6 180°; C10-C11-O12-H22 -1°, 8.1
3: C1-O2-C3-O4 0°; O2-C3-C5-C6 0°; C10-C11-O12-H22 178°; hydrogen bond N13-H···O4 2.13 Å, 9.7